Computed conformers (isolated molecules, atoms numbered as in the SMILES, hydrogens last, from a machine-learned potential, ±0.1 kcal/mol)

**CC(C)(C)c1ccc2nc(C#N)[nH]c2c1**

conformer  shape             energy above the lowest (kcal/mol)
1          C1-C2-C5-C6 60°   0.00
2          C1-C2-C5-C6 120°  0.69

**C[S@@](=O)NC(=O)NOC(F)(F)F**

conformer  shape                                                                                       energy above the lowest (kcal/mol)
1          C1-S2-N4-C5 163°; S2-N4-C5-O6 -15°; N4-C5-N7-O8 -27°; C5-N7-O8-C9 126°; N7-O8-C9-F10 60°    0.00
2          C1-S2-N4-C5 83°; S2-N4-C5-O6 -20°; N4-C5-N7-O8 24°; C5-N7-O8-C9 -125°; N7-O8-C9-F10 -59°    0.34
3          C1-S2-N4-C5 165°; S2-N4-C5-O6 -17°; N4-C5-N7-O8 29°; C5-N7-O8-C9 -125°; N7-O8-C9-F10 -177°  0.42
4          C1-S2-N4-C5 134°; S2-N4-C5-O6 146°; N4-C5-N7-O8 -34°; C5-N7-O8-C9 151°; N7-O8-C9-F10 63°    3.42
5          C1-S2-N4-C5 84°; S2-N4-C5-O6 -22°; N4-C5-N7-O8 162°; C5-N7-O8-C9 116°; N7-O8-C9-F10 -59°    3.51

17
C[S@@](=O)NC(=O)NOC(F)(F)F conformer 1, 0.00 kcal/mol
C -0.30 2.53 1.41
S -1.64 1.38 1.09
O -2.44 2.00 0.04
N -0.59 0.23 0.40
C -1.06 -1.06 0.27
O -2.02 -1.51 0.83
N -0.25 -1.92 -0.50
O 0.52 -1.25 -1.49
C 1.84 -1.59 -1.32
F 2.04 -2.89 -1.45
F 2.50 -0.94 -2.27
F 2.31 -1.21 -0.14
H 0.40 2.09 2.12
H 0.19 2.78 0.47
H -0.76 3.42 1.83
H 0.06 0.55 -0.31
H -0.82 -2.61 -0.97

17
C[S@@](=O)NC(=O)NOC(F)(F)F conformer 2, 0.34 kcal/mol
C 0.53 1.05 -2.84
S 0.32 -0.60 -2.20
O 1.63 -1.25 -2.27
N 0.20 -0.14 -0.53
C -0.99 0.28 -0.04
O -1.90 0.69 -0.73
N -1.16 0.19 1.35
O 0.05 0.18 2.08
C 0.09 -0.94 2.88
F -0.92 -0.97 3.73
F 0.06 -2.05 2.16
F 1.22 -0.87 3.54
H -0.36 1.63 -2.59
H 1.43 1.47 -2.39
H 0.64 0.96 -3.92
H 0.89 -0.59 0.06
H -1.73 0.95 1.70

17
C[S@@](=O)NC(=O)NOC(F)(F)F conformer 3, 0.42 kcal/mol
C 1.65 2.35 -0.66
S -0.04 2.37 -0.05
O -0.88 2.60 -1.22
N -0.01 0.69 0.31
C -1.00 0.21 1.13
O -1.71 0.89 1.83
N -1.21 -1.18 1.08
O -0.05 -1.93 0.76
C -0.31 -2.72 -0.33
F 0.78 -3.42 -0.54
F -0.57 -1.99 -1.41
F -1.33 -3.53 -0.12
H 2.33 2.08 0.14
H 1.71 1.66 -1.50
H 1.85 3.36 -1.00
H 0.35 0.07 -0.40
H -1.56 -1.51 1.97

17
C[S@@](=O)NC(=O)NOC(F)(F)F conformer 4, 3.42 kcal/mol
C 2.07 1.16 -0.24
S 0.32 1.47 -0.42
O 0.21 2.68 -1.24
N 0.03 0.15 -1.49
C -1.00 -0.75 -1.40
O -1.55 -1.24 -2.35
N -1.43 -1.10 -0.10
O -0.36 -1.11 0.84
C -0.86 -0.81 2.08
F -1.73 -1.73 2.49
F 0.18 -0.82 2.89
F -1.45 0.37 2.14
H 2.21 0.20 0.25
H 2.52 1.18 -1.23
H 2.46 1.97 0.38
H 0.21 0.41 -2.45
H -1.83 -2.03 -0.14

**COc1ccc([P@@H]CB(O)O)cc1**

conformer  shape                                                                                       energy above the lowest (kcal/mol)
1          C1-O2-C3-C4 179°; C5-C6-P7-C8 78°; C6-P7-C8-B9 64°; P7-C8-B9-O10 114°; C8-B9-O10-H22 -178°  0.00
2          C1-O2-C3-C4 180°; C5-C6-P7-C8 85°; C6-P7-C8-B9 65°; P7-C8-B9-O10 108°; C8-B9-O10-H22 3°     2.33
3          C1-O2-C3-C4 -2°; C5-C6-P7-C8 85°; C6-P7-C8-B9 65°; P7-C8-B9-O10 106°; C8-B9-O10-H22 3°      2.55
4          C1-O2-C3-C4 1°; C5-C6-P7-C8 -81°; C6-P7-C8-B9 -74°; P7-C8-B9-O10 -43°; C8-B9-O10-H22 3°     2.58
5          C1-O2-C3-C4 0°; C5-C6-P7-C8 90°; C6-P7-C8-B9 37°; P7-C8-B9-O10 73°; C8-B9-O10-H22 -178°     3.48

**CN(C)c1cc(Oc2cnccn2)c(S(N)(=O)=O)cc1/C=N/O**

conformer  shape                                                                                              energy above the lowest (kcal/mol)
1          C1-N2-C4-C5 -115°; C5-C6-O7-C8 -83°; C6-O7-C8-C9 -176°; C6-C14-S15-N16 67°; C14-S15-N16-H34 -110°  0.00
2          C1-N2-C4-C5 17°; C5-C6-O7-C8 75°; C6-O7-C8-C9 178°; C6-C14-S15-N16 58°; C14-S15-N16-H34 105°       0.87
3          C1-N2-C4-C5 16°; C5-C6-O7-C8 -78°; C6-O7-C8-C9 -12°; C6-C14-S15-N16 63°; C14-S15-N16-H34 -97°      0.96

**CS[C@@H]1CC[C@@H](CNO)N[C@@H]2CC[C@@H]([N+](=O)[O-])[C@@H]21**

conformer  shape                                                                                                                            energy above the lowest (kcal/mol)
1          C1-S2-C3-C4 -158°; C5-C6-C7-N8 -174°; C6-C7-N8-O9 79°; C7-N8-O9-H31 -127°; C13-C14-N15-O16 -99°                                  0.00
2          C1-S2-C3-C4 -80°; C5-C6-C7-N8 -177°; C6-C7-N8-O9 -84°; C7-N8-O9-H31 70°; C13-C14-N15-O16 -152°; hydrogen bond O9-H···N10 2.01 Å  0.77
3          C1-S2-C3-C4 -70°; C5-C6-C7-N8 -176°; C6-C7-N8-O9 77°; C7-N8-O9-H31 -124°; C13-C14-N15-O16 43°                                    2.25
4          C1-S2-C3-C4 -158°; C5-C6-C7-N8 -54°; C6-C7-N8-O9 -52°; C7-N8-O9-H31 -126°; C13-C14-N15-O16 77°                                   2.35
5          C1-S2-C3-C4 -157°; C5-C6-C7-N8 -58°; C6-C7-N8-O9 -171°; C7-N8-O9-H31 -126°; C13-C14-N15-O16 78°                                  2.92

**CS[C@@H]1CC[C@@H](CNO)N[C@H]2CC[C@@H]([N+](=O)[O-])[C@@H]21**

conformer  shape                                                                                                                        energy above the lowest (kcal/mol)
1          C1-S2-C3-C4 -77°; C5-C6-C7-N8 169°; C6-C7-N8-O9 49°; C7-N8-O9-H31 128°; C13-C14-N15-O16 16°                                  0.00
2          C1-S2-C3-C4 -63°; C5-C6-C7-N8 166°; C6-C7-N8-O9 48°; C7-N8-O9-H31 127°; C13-C14-N15-O16 -179°                                0.93
3          C1-S2-C3-C4 69°; C5-C6-C7-N8 -176°; C6-C7-N8-O9 81°; C7-N8-O9-H31 -130°; C13-C14-N15-O16 102°                                1.42
4          C1-S2-C3-C4 -63°; C5-C6-C7-N8 65°; C6-C7-N8-O9 -75°; C7-N8-O9-H31 -127°; C13-C14-N15-O16 3°                                  2.13
5          C1-S2-C3-C4 -69°; C5-C6-C7-N8 57°; C6-C7-N8-O9 64°; C7-N8-O9-H31 -38°; C13-C14-N15-O16 19°; hydrogen bond O9-H···N10 1.94 Å  3.11